**Calculated enthalpies of isomers (isolated molecules, 298.15 K)**

**C16H26N2O (±0.8 kcal/mol)**

isomer	relative enthalpy (kcal/mol)
CN(C#CC1CCCCC1)[C@H]1CC[C@H](C=O)CCN1	51.5
C(=N/[C@H]1CCCC[C@H]2[C@@H]3CCC[C@@H]3[C@@H]21)/N1CCOC1	39.5
CCN(C[C@H](C/C=N/O)C(C)(C)C)c1ccccc1	39.0
O=C(N[C@H]1C[C@H]2CCCC[C@H]21)[C@@H]1CCC[C@@H]2N[C@@H]2C1	21.1
CN(c1ccccn1)[C@H](CO)C1CCCCCCC1	7.5
c1ncc(OC[C@H]2CCC[C@H]3CCCC[C@@H]3CC2)[nH]1	5.4
CC(=O)N[C@H]1CCC[C@H](CCC[C@H]2C[C@H]2C#N)CC1	5.3
O=C(NC1CC1)[C@H]1CCC[C@@H]2CC[C@H]3CCCN[C@]321	0.0

**C5H8ClNO3 (±0.5 kcal/mol)**

isomer	relative enthalpy (kcal/mol)
CC(=O)O[C@H](CCl)C(N)=O	0.8
CC(=O)O[C@H](Cl)CC(N)=O	0.0

**C3H3N3O3 (±0.4 kcal/mol)**

isomer	relative enthalpy (kcal/mol)
Cc1onnc1[N+](=O)[O-]	115.6
Nc1cnoc1[N+](=O)[O-]	111.6
O=CN(O)c1cnon1	100.5
COC(=O)c1nnon1	72.9
O/N=C/c1nnc(O)o1	65.4
COC(=O)c1nnno1	62.9
O=C(O)Cc1nnno1	43.9
NC(=O)Oc1ncno1	24.4
O=C(O)c1nc(O)n[nH]1	0.1
O=C(O)n1cnc(O)n1	0.0

**C15H13F (±0.3 kcal/mol)**

isomer	relative enthalpy (kcal/mol)
F/C=C/c1cccc(Cc2ccccc2)c1	0.5
F/C=C\c1cccc(Cc2ccccc2)c1	0.0

**C16H25N3O3S (±0.3 kcal/mol)**

isomer	relative enthalpy (kcal/mol)
CC[C@](CCO)(C(=O)O[C@H]1S[C@H]1C(C)(C)C)c1nccc(N)n1	0.4
CC[C@](CCO)(C(=O)O[C@H]1S[C@@H]1C(C)(C)C)c1nccc(N)n1	0.3
CC[C@](CCO)(C(=O)O[C@@H]1S[C@@H]1C(C)(C)C)c1nccc(N)n1	0.2
CC[C@](CCO)(C(=O)O[C@@H]1S[C@H]1C(C)(C)C)c1nccc(N)n1	0.0

**C11H9NO4 (±0.3 kcal/mol)**

isomer	relative enthalpy (kcal/mol)
O=C[C@H]1C(=O)NC(=O)[C@H]1Oc1ccccc1	2.8
O=C[C@H]1C(=O)NC(=O)[C@@H]1Oc1ccccc1	0.0

**C13H10F2N4O2 (±0.9 kcal/mol)**

isomer	relative enthalpy (kcal/mol)
C#Cc1ccc(/C=N/O)c([C@](O)(c2nc[nH]n2)C(F)F)c1	50.4
COc1ncnnc1Nc1coc2ccc(C(F)F)cc12	0.0

**C13H19FN8OS (±0.3 kcal/mol)**

isomer	relative enthalpy (kcal/mol)
C=C[C@H](F)[C@@](C)(CNN)c1ncncc1S[C@@H](O)Cc1nnn[nH]1	6.6
C=C[C@H](F)[C@](C)(CNN)c1ncncc1S[C@H](O)Cc1nnn[nH]1	1.6
C=C[C@H](F)[C@](C)(CNN)c1ncncc1S[C@@H](O)Cc1nnn[nH]1	1.3
C=C[C@H](F)[C@@](C)(CNN)c1ncncc1S[C@H](O)Cc1nnn[nH]1	0.0